Effects of one substituent, computed (isolated molecules, 298.15 K, from a machine-learned potential, ±0.03 eV)

Bond dissociation enthalpy:

| substituent | molecule | product | bond dissociation enthalpy (eV) |
| --- | --- | --- | --- |
| carboxy | O=C(O)c1cccc(CCc2ccccc2)c1 | O=C(O)c1cccc([CH]Cc2ccccc2)c1 + [H] | 3.882 |
| dimethylphosphoryl | CP(C)(=O)c1cccc(CCc2ccccc2)c1 | CP(C)(=O)c1cccc([CH]Cc2ccccc2)c1 + [H] | 3.905 |
| cyano | N#Cc1cccc(CCc2ccccc2)c1 | N#Cc1cccc([CH]Cc2ccccc2)c1 + [H] | 3.883 |
| chloromethyl | ClCc1cccc(CCc2ccccc2)c1 | ClCc1cccc([CH]Cc2ccccc2)c1 + [H] | 3.886 |
| methylthio | CSc1cccc(CCc2ccccc2)c1 | CSc1cccc([CH]Cc2ccccc2)c1 + [H] | 3.927 |

Deprotonation enthalpy:

| substituent | molecule | product | deprotonation enthalpy (eV) |
| --- | --- | --- | --- |
| mercapto | O=C(NCc1ccccc1)OCS | O=C([N-]Cc1ccccc1)OCS | 15.192 |
| chloro | O=C(NCc1ccccc1)OCCl | O=C([N-]Cc1ccccc1)OCCl | 15.068 |
| nitro | O=C(NCc1ccccc1)OC[N+](=O)[O-] | O=C([N-]Cc1ccccc1)OC[N+](=O)[O-] | 14.907 |
| methyl | CCOC(=O)NCc1ccccc1 | CCOC(=O)[N-]Cc1ccccc1 | 15.481 |
| ethynyl | C#CCOC(=O)NCc1ccccc1 | C#CCOC(=O)[N-]Cc1ccccc1 | 15.302 |

Hydrogenation of the C=O bond with [H][H]:

| substituent | molecule | product | reaction enthalpy (eV) |
| --- | --- | --- | --- |
| hydroxymethyl | O=C(CO)Cc1cccs1 | OCC(O)Cc1cccs1 | -0.721 |
| chloromethyl | O=C(CCl)Cc1cccs1 | OC(CCl)Cc1cccs1 | -0.820 |
| 2-hydroxyethyl | O=C(CCO)Cc1cccs1 | OCCC(O)Cc1cccs1 | -0.664 |
| carboxymethyl | O=C(O)CC(=O)Cc1cccs1 | O=C(O)CC(O)Cc1cccs1 | -0.803 |
| 4-aminophenyl | Nc1ccc(C(=O)Cc2cccs2)cc1 | Nc1ccc(C(O)Cc2cccs2)cc1 | -0.553 |